Bond dissociation enthalpy by substituent, computed (gas phase, 298.15 K, machine-learned potential, ±0.6 kcal/mol)

substituent	molecule	product	bond dissociation enthalpy (kcal/mol)
acetoxy	CC(=O)OCc1cccc(C#N)c1	[CH2]OC(C)=O + N#Cc1c[c]ccc1	102.4
benzyl	N#Cc1cccc(CCc2ccccc2)c1	N#Cc1c[c]ccc1 + [CH2]Cc1ccccc1	105.4
4-fluorophenyl	N#Cc1cccc(Cc2ccc(F)cc2)c1	N#Cc1c[c]ccc1 + [CH2]c1ccc(F)cc1	91.5
amino	N#Cc1cccc(CN)c1	N#Cc1c[c]ccc1 + [CH2]N	96.3
bromo	N#Cc1cccc(CBr)c1	N#Cc1c[c]ccc1 + [CH2]Br	102.5
hydroxy	N#Cc1cccc(CO)c1	N#Cc1c[c]ccc1 + [CH2]O	99.6
trimethylsilyl	C[Si](C)(C)Cc1cccc(C#N)c1	[CH2][Si](C)(C)C + N#Cc1c[c]ccc1	103.9
carboxymethyl	N#Cc1cccc(CCC(=O)O)c1	N#Cc1c[c]ccc1 + [CH2]CC(=O)O	104.1

substituent	molecule	product	bond dissociation enthalpy (kcal/mol)
methoxy	COc1cccc(C(=O)CBr)c1	COc1[c]c(C(=O)CBr)ccc1 + [H]	112.3
cyano	N#Cc1cccc(C(=O)CBr)c1	N#Cc1[c]c(C(=O)CBr)ccc1 + [H]	113.7
tert-butyl	CC(C)(C)c1cccc(C(=O)CBr)c1	CC(C)(C)c1[c]c(C(=O)CBr)ccc1 + [H]	110.3
H	O=C(CBr)c1ccccc1	O=C(CBr)c1[c]cccc1 + [H]	111.9
methyl	Cc1cccc(C(=O)CBr)c1	Cc1[c]c(C(=O)CBr)ccc1 + [H]	111.8
vinyl	C=Cc1cccc(C(=O)CBr)c1	C=Cc1[c]c(C(=O)CBr)ccc1 + [H]	111.3
chloro	O=C(CBr)c1cccc(Cl)c1	O=C(CBr)c1[c]c(Cl)ccc1 + [H]	113.6
cyclopropyl	O=C(CBr)c1cccc(C2CC2)c1	O=C(CBr)c1[c]c(C2CC2)ccc1 + [H]	110.2

substituent	molecule	product	bond dissociation enthalpy (kcal/mol)
carboxy	CC(=O)NCCc1cccc(C(=O)O)c1	[CH2]CNC(C)=O + O=C(O)c1c[c]ccc1	105.2
H	CC(=O)NCCc1ccccc1	[CH2]CNC(C)=O + [c]1ccccc1	104.6
acetoxy	CC(=O)NCCc1cccc(OC(C)=O)c1	[CH2]CNC(C)=O + CC(=O)Oc1c[c]ccc1	107.5
acetamido	CC(=O)NCCc1cccc(NC(C)=O)c1	[CH2]CNC(C)=O + CC(=O)Nc1c[c]ccc1	106.6
dimethylamino	CC(=O)NCCc1cccc(N(C)C)c1	[CH2]CNC(C)=O + CN(C)c1c[c]ccc1	104.8
ethynyl	C#Cc1cccc(CCNC(C)=O)c1	C#Cc1c[c]ccc1 + [CH2]CNC(C)=O	105.1
methoxy	COc1cccc(CCNC(C)=O)c1	COc1c[c]ccc1 + [CH2]CNC(C)=O	104.8
tert-butyl	CC(=O)NCCc1cccc(C(C)(C)C)c1	[CH2]CNC(C)=O + CC(C)(C)c1c[c]ccc1	105.1